Geometry and vibrations of C=Cc1scc(C)c1O, C7H8OS (computed, isolated molecules, Å, at the energy minimum)

Harmonic vibrations (cm^-1): 52, 123, 128, 172, 235, 258, 284, 313, 355, 470, 483, 541, 565, 649, 653, 717, 760, 872, 896, 902, 982, 999, 1020, 1065, 1141, 1195, 1264, 1281, 1342, 1420, 1448, 1474, 1487, 1511, 1527, 1623, 1672, 3044, 3109, 3130, 3135, 3153, 3243, 3250, 3846
Zero-point energy: 345.6 kJ/mol
Entropy at 298.15 K (vibrations below 60 cm^-1 counted as 60): 399.0 J/(mol K)
Rotational constants (GHz): 2.409, 1.171, 0.792

17
C=Cc1scc(C)c1O C7H8OS
C -2.597 -0.802 -2.034
C -1.322 -0.485 -1.775
C -0.754 -0.213 -0.472
S -1.681 -0.254 0.987
C -0.312 0.149 1.939
C 0.822 0.315 1.201
C 2.177 0.667 1.721
C 0.552 0.104 -0.183
O 1.578 0.227 -1.070
H -3.333 -0.882 -1.246
H -2.925 -0.987 -3.045
H -0.637 -0.423 -2.616
H -0.412 0.245 3.007
H 2.530 1.599 1.280
H 2.158 0.779 2.802
H 2.901 -0.106 1.464
H 1.254 0.066 -1.959